## Calculated vibrations (isolated molecules, harmonic)

### CC(C)CSC(=O)Cc1ccc(C(F)(F)F)cc1, C13H15F3OS

Harmonic vibrations (cm^-1): 7, 14, 18, 32, 53, 63, 74, 125, 166, 202, 215, 229, 233, 264, 303, 318, 326, 370, 399, 403, 408, 416, 435, 497, 518, 562, 584, 602, 642, 646, 705, 750, 756, 784, 822, 834, 855, 864, 872, 934, 947, 971, 976, 978, 993, 1038, 1058, 1091, 1113, 1130, 1146, 1177, 1203, 1204, 1207, 1215, 1227, 1253, 1284, 1304, 1337, 1353, 1358, 1365, 1376, 1406, 1421, 1449, 1450, 1479, 1495, 1500, 1510, 1518, 1558, 1630, 1667, 1735, 3027, 3029, 3045, 3057, 3064, 3100, 3106, 3116, 3118, 3119, 3124, 3185, 3192, 3211, 3214
Zero-point energy: 161.7 kcal/mol
Entropy at 298.15 K (vibrations below 60 cm^-1 counted as 60): 583.0 J/(mol K)
Rotational constants (GHz): 0.628, 0.170, 0.154

### CCC(=O)SCC(=O)OC, C6H10O3S

Harmonic vibrations (cm^-1): 27, 32, 53, 84, 148, 166, 177, 207, 236, 263, 294, 356, 406, 496, 574, 609, 696, 700, 805, 810, 902, 905, 957, 1041, 1048, 1088, 1160, 1186, 1195, 1208, 1228, 1284, 1338, 1349, 1414, 1433, 1478, 1487, 1497, 1505, 1508, 1515, 1748, 1810, 3051, 3058, 3067, 3082, 3110, 3133, 3141, 3148, 3150, 3183
Zero-point energy: 99.4 kcal/mol
Entropy at 298.15 K (vibrations below 60 cm^-1 counted as 60): 455.8 J/(mol K)
Rotational constants (GHz): 2.003, 0.682, 0.603

### CCC(=O)SCCC#N, C6H9NOS

Harmonic vibrations (cm^-1): 16, 44, 72, 103, 141, 207, 227, 290, 309, 362, 374, 489, 541, 563, 692, 727, 794, 802, 930, 961, 984, 1041, 1056, 1092, 1125, 1194, 1244, 1283, 1326, 1362, 1378, 1419, 1453, 1470, 1482, 1504, 1513, 1745, 2300, 3044, 3056, 3067, 3082, 3092, 3122, 3133, 3146, 3147
Zero-point energy: 89.4 kcal/mol
Entropy at 298.15 K (vibrations below 60 cm^-1 counted as 60): 428.8 J/(mol K)
Rotational constants (GHz): 3.033, 0.672, 0.652

### CCC(=O)SCF, C4H7FOS

Harmonic vibrations (cm^-1): 35, 71, 75, 197, 213, 293, 326, 412, 484, 514, 721, 756, 793, 935, 975, 1032, 1053, 1094, 1123, 1281, 1288, 1357, 1377, 1423, 1466, 1471, 1503, 1510, 1774, 3044, 3059, 3084, 3086, 3136, 3146, 3161
Zero-point energy: 67.6 kcal/mol
Entropy at 298.15 K (vibrations below 60 cm^-1 counted as 60): 384.6 J/(mol K)
Rotational constants (GHz): 5.064, 1.133, 1.002